**Calculated reaction enthalpies from bond strengths (gas phase, 298.15 K, bond dissociation enthalpies in kJ/mol, ±1.9 kJ/mol)**

C=CCN=CC + BrBr -> C=CBr + CC=NCBr; broken C-C in C=CCN=CC 370.4, Br-Br in BrBr 192.5; formed C-Br in C=CBr 333.9, C-Br in CC=NCBr 243.4; ΔH 562.9 - 577.3 = -14.4 kJ/mol